## Electron affinities of radicals, computed (isolated molecules, 298.15 K, from a machine-learned potential, ±0.5 kcal/mol)

radical: anion; electron affinity (kcal/mol)
- NS(=O)(=O)[C]1CCC(CCC(F)(F)F)O1: NS(=O)(=O)[C-]1CCC(CCC(F)(F)F)O1; 40.6
- NS(=O)(=O)[C]1CCC(C=NO)C1: NS(=O)(=O)[C-]1CCC(C=NO)C1; 44.0
- NS(=O)(=O)C1CCC(C=N[O])C1: NS(=O)(=O)C1CCC(C=N[O-])C1; 49.4
- NS(=O)(=O)[C]1CCC(B(O)O)S1: NS(=O)(=O)[C-]1CCC(B(O)O)S1; 56.1
- [NH]S(=O)(=O)C1CCC(C=NO)C1: [NH-]S(=O)(=O)C1CCC(C=NO)C1; 77.2
- [NH]S(=O)(=O)C1CCC(CCC(F)(F)F)O1: [NH-]S(=O)(=O)C1CCC(CCC(F)(F)F)O1; 82.2
- [NH]S(=O)(=O)C1CCC(B(O)O)S1: [NH-]S(=O)(=O)C1CCC(B(O)O)S1; 88.5
- NS(=O)(=O)C1CCC(B([O])O)S1: NS(=O)(=O)C1CCC(B([O-])O)S1; 95.2